**Tautomers, calculated (isolated molecules, 298.15 K, ±0.3 kcal/mol)**

tautomer A	tautomer B	ΔH (A to B) (kcal/mol)	ΔG (A to B) (kcal/mol)
C=C(O)C(C)Br	CC(=O)C(C)Br	-10.8	-11.7
CC(O)=C(C)Br	CC(=O)C(C)Br	-8.0	-8.4
C=C(O)CC(Br)CO	CC(=O)CC(Br)CO	-11.8	-12.2
CC(O)=CC(Br)CO	CC(=O)CC(Br)CO	-7.1	-7.5
C=C(O)CC(C)Br	CC(=O)CC(C)Br	-11.4	-12.2
CC(O)=CC(C)Br	CC(=O)CC(C)Br	-8.7	-9.4